Computed bonds broken and formed (gas phase, 298.15 K, bond dissociation enthalpies in kcal/mol, ±0.5 kcal/mol)

O=C(O)CCCC(=O)O + CCl (chloromethane) -> CCC(=O)O (propionic acid) + O=C(O)CCCl
Broken: C-C in O=C(O)CCCC(=O)O 86.9, C-Cl in CCl (chloromethane) 83.6
Formed: C-C in CCC(=O)O (propionic acid) 86.7, C-Cl in O=C(O)CCCl 84.0
ΔH = 170.5 - 170.7 = -0.2 kcal/mol

O=CCC(Cl)C(=O)O + OO (hydrogen peroxide) -> O=C(O)C(O)Cl + O=CCO
Broken: C-C in O=CCC(Cl)C(=O)O 75.5, O-O in OO (hydrogen peroxide) 50.1
Formed: C-O in O=C(O)C(O)Cl 90.2, C-O in O=CCO 88.3
ΔH = 125.6 - 178.5 = -52.9 kcal/mol